# Calculated enthalpies of homolysis of C=Cc1cc(C(=O)O)on1 (gas phase, 298.15 K, from a machine-learned potential, ±2 kJ/mol)

bond	radicals formed	enthalpy of homolysis (kJ/mol)
C-C	vinyl radical, [CH]=C + O=C(O)c1c[c]no1	513.0
C-C	C=Cc1c[c]on1 + O=[C]O	454.5
C-O	C=Cc1cc([C]=O)on1 + hydroxyl radical, [OH]	459.0
C-H	[CH]=Cc1cc(C(=O)O)on1 + hydrogen atom, [H]	469.0
C-H	C=[C]c1cc(C(=O)O)on1 + hydrogen atom, [H]	454.3
C-H	C=Cc1[c]c(C(=O)O)on1 + hydrogen atom, [H]	510.7
O-H	C=Cc1cc(C([O])=O)on1 + hydrogen atom, [H]	466.7